# Electron affinities of radicals (computed, isolated molecules, 298.15 K, machine-learned potential, ±0.5 kcal/mol)

radical	anion	electron affinity (kcal/mol)
[NH]CC1CCCOC1	[NH-]CC1CCCOC1	20.5
CC1CCCNC[N]C1	CC1CCCNC[N-]C1	21.3
CC1CCC[N]CNC1	CC1CCC[N-]CNC1	25.7
CCC=C[CH]C#N	CCC=C[CH-]C#N	36.6
[CH2]C(=O)NC1CCC(Br)NCO1	[CH2-]C(=O)NC1CCC(Br)NCO1	43.2
[NH]c1ccc(C=CCCl)cc1	[NH-]c1ccc(C=CCCl)cc1	48.6
CC(=O)[C]1CCN(S(C)(=O)=O)C1	CC(=O)[C-]1CCN(S(C)(=O)=O)C1	51.5
[CH2]C(=O)C1CCN(S(C)(=O)=O)C1	[CH2-]C(=O)C1CCN(S(C)(=O)=O)C1	54.6
[CH2]S(=O)(=O)N1CCC(C(C)=O)C1	[CH2-]S(=O)(=O)N1CCC(C(C)=O)C1	54.6
C#CCSCS([CH2])(=O)=O	C#CCSCS([CH2-])(=O)=O	57.5
C#CCS[CH]S(C)(=O)=O	C#CCS[CH-]S(C)(=O)=O	57.6
CC(=O)[N]C1CCC(Br)NCO1	CC(=O)[N-]C1CCC(Br)NCO1	72.8
[C]#CCSCS(C)(=O)=O	[C-]#CCSCS(C)(=O)=O	85.1
C=CC1=Nc2ccc(C#N)cc2[N]1	C=Cc1nc2ccc(C#N)cc2[n-]1	86.0